Deprotonation enthalpies, calculated (gas phase, 298.15 K, ±2 kJ/mol)

CC(=O)C(=C=O)CC(C)(C)C

ion formed: atom; deprotonation enthalpy (kJ/mol)
- [CH2-]C(=O)C(=C=O)CC(C)(C)C: C; 1514.8

CC(=O)C(=C=O)CO

- [CH2-]C(=O)C(=C=O)CO: C; 1482.2
- CC(=O)C(=C=O)C[O-]: O; 1504.3

CC(=O)CC(=C=O)Cc1ccccc1

- CC(=O)[CH-]C(=C=O)Cc1ccccc1: C; 1471.2
- [CH2-]C(=O)CC(=C=O)Cc1ccccc1: C; 1495.4

CC(=O)CC(F)=C=O

- CC(=O)[CH-]C(F)=C=O: C; 1430.6
- [CH2-]C(=O)CC(F)=C=O: C; 1502.2